**Geometry (computed, isolated molecules, Å, at the energy minimum)**

18
C7H8O3
O -2.621 0.759 -0.043
C -0.996 0.968 -2.210
H -1.228 0.610 2.137
C 0.393 -0.582 1.512
C 2.937 -1.352 1.714
H 2.998 -2.394 2.024
H 3.467 -0.747 2.447
H -0.751 1.448 -3.989
C -1.000 -0.163 1.401
C -1.425 0.386 0.054
H -2.652 1.199 -1.427
C 1.544 -0.929 1.602
O -0.217 1.076 -3.278
O -2.222 1.367 -2.365
H 0.508 0.142 -0.935
H 3.447 -1.252 0.758
C -0.514 0.462 -1.024
H -1.669 -0.997 1.621
SMILES: CC#CCC(=O)C=C(O)O

20
C7H10O2Si
H -0.034 -2.541 -0.382
C 0.151 -1.617 -0.938
H -3.779 2.181 1.132
H 0.490 0.204 1.163
H 4.602 -0.522 -1.518
C -0.490 0.248 0.712
Si -3.167 1.114 0.265
H 4.623 -1.105 0.146
H 4.153 0.559 -0.200
H -3.177 1.679 -1.091
H -0.109 -1.816 -1.976
H -4.008 -0.071 0.477
C -0.839 -0.596 -0.411
C 2.700 -0.883 -0.690
C 4.093 -0.467 -0.558
C 1.551 -1.227 -0.803
O -1.956 -0.530 -0.928
O -1.263 1.902 2.166
C -1.473 1.076 1.124
H -2.068 2.412 2.310
SMILES: CC#CCC(=O)/C=C(/O)[SiH3]